Calculated conformers (isolated molecules, atoms numbered as in the SMILES, hydrogens last, machine-learned potential, ±0.1 kcal/mol)

CC(C)[C@@H]1CC[C@H](CC#N)C1=O:

conformer,shape,relative energy (kcal/mol)
1,C1-C2-C4-C5 53°; C6-C7-C8-C9 -52°,0.00
2,C1-C2-C4-C5 54°; C6-C7-C8-C9 64°,0.09
3,C1-C2-C4-C5 177°; C6-C7-C8-C9 -54°,0.62
4,C1-C2-C4-C5 -170°; C6-C7-C8-C9 -49°,0.90
5,C1-C2-C4-C5 62°; C6-C7-C8-C9 64°,1.11

CC(C)[C@@H]1CC[C@@H](CC(=O)O)C1=O:

conformer,shape,relative energy (kcal/mol)
1,C1-C2-C4-C5 61°; C6-C7-C8-C9 -72°; C7-C8-C9-O10 -11°; C8-C9-O11-H29 178°,0.00
2,C1-C2-C4-C5 -169°; C6-C7-C8-C9 63°; C7-C8-C9-O10 7°; C8-C9-O11-H29 -178°,0.17
3,C1-C2-C4-C5 72°; C6-C7-C8-C9 63°; C7-C8-C9-O10 5°; C8-C9-O11-H29 -178°,0.34
4,C1-C2-C4-C5 73°; C6-C7-C8-C9 -73°; C7-C8-C9-O10 -12°; C8-C9-O11-H29 178°,0.74
5,C1-C2-C4-C5 -63°; C6-C7-C8-C9 -170°; C7-C8-C9-O10 35°; C8-C9-O11-H29 -179°,0.92

CC(C)[C@@H]1CC[C@@H](Cl)C1=O:

conformer,shape,relative energy (kcal/mol)
1,C1-C2-C4-C5 -71°,0.00
2,C1-C2-C4-C5 -64°,0.10
3,C1-C2-C4-C5 73°,0.81
4,C1-C2-C4-C5 -169°,0.84
5,C1-C2-C4-C5 64°,1.04